Calculated bond lengths and angles (isolated molecules, atoms numbered as in the SMILES, hydrogens last):

C#C[C@@H]1C=C[C@H](c2ccc(C#N)cc2)C=C1

| bond | length (Å) |
| --- | --- |
| C1#C2 | 1.205 |
| C2-C3 | 1.470 |
| C3-C4 | 1.506 |
| C4=C5 | 1.331 |
| C5-C6 | 1.502 |
| C6-C7 | 1.519 |
| C7:C8 | 1.397 |
| C8:C9 | 1.385 |
| C9:C10 | 1.398 |
| C10-C11 | 1.434 |
| C11#N12 | 1.158 |
| C10:C13 | 1.394 |
| C13:C14 | 1.389 |
| C6-C15 | 1.502 |
| C15=C16 | 1.331 |
| C16-C3 | 1.506 |
| C14:C7 | 1.392 |

| angle | value (degrees) |
| --- | --- |
| C1-C2-C3 | 178.8 |
| C2-C3-C4 | 110.2 |
| C2-C3-C16 | 110.3 |
| C4-C3-C16 | 112.4 |
| C3-C4-C5 | 123.5 |
| C4-C5-C6 | 124.0 |
| C5-C6-C7 | 110.3 |
| C5-C6-C15 | 112.0 |
| C7-C6-C15 | 110.1 |
| C6-C7-C8 | 119.8 |
| C6-C7-C14 | 121.1 |
| C8-C7-C14 | 119.2 |
| C7-C8-C9 | 120.6 |
| C8-C9-C10 | 119.7 |

CS[C@H]1C[C@]2(C)CC[C@]3(NO)CCSCOC[C@@H]3[C@H]2[C@@H](O)C[C@@H]1O

| bond | length (Å) |
| --- | --- |
| C1-S2 | 1.805 |
| S2-C3 | 1.824 |
| C3-C4 | 1.530 |
| C4-C5 | 1.556 |
| C5-C6 | 1.537 |
| C5-C7 | 1.542 |
| C7-C8 | 1.513 |
| C8-C9 | 1.529 |
| C9-N10 | 1.477 |
| N10-O11 | 1.441 |
| C9-C12 | 1.543 |
| C12-C13 | 1.540 |
| C13-S14 | 1.809 |
| S14-C15 | 1.803 |
| C15-O16 | 1.403 |
| O16-C17 | 1.427 |
| C17-C18 | 1.531 |
| C18-C19 | 1.560 |
| C19-C20 | 1.541 |
| C20-O21 | 1.432 |
| C20-C22 | 1.520 |
| C22-C23 | 1.513 |
| C23-O24 | 1.419 |
| C23-C3 | 1.531 |
| C19-C5 | 1.557 |
| C18-C9 | 1.545 |

| angle | value (degrees) |
| --- | --- |
| C1-S2-C3 | 100.7 |
| S2-C3-C4 | 105.8 |
| S2-C3-C23 | 112.6 |
| C4-C3-C23 | 114.7 |
| C3-C4-C5 | 122.5 |
| C4-C5-C6 | 108.8 |
| C4-C5-C7 | 103.1 |
| C4-C5-C19 | 115.0 |
| C6-C5-C7 | 107.9 |
| C6-C5-C19 | 113.0 |
| C7-C5-C19 | 108.3 |
| C5-C7-C8 | 114.0 |
| C7-C8-C9 | 110.9 |
| C8-C9-N10 | 110.1 |

CS[C@H]1C[C@]2(C)CC[C@]3(NO)CCSCOC[C@@H]3[C@@H]2[C@@H](O)C[C@H]1O

| bond | length (Å) |
| --- | --- |
| C1-S2 | 1.803 |
| S2-C3 | 1.816 |
| C3-C4 | 1.526 |
| C4-C5 | 1.541 |
| C5-C6 | 1.535 |
| C5-C7 | 1.554 |
| C7-C8 | 1.522 |
| C8-C9 | 1.534 |
| C9-N10 | 1.478 |
| N10-O11 | 1.443 |
| C9-C12 | 1.548 |
| C12-C13 | 1.538 |
| C13-S14 | 1.812 |
| S14-C15 | 1.814 |
| C15-O16 | 1.402 |
| O16-C17 | 1.430 |
| C17-C18 | 1.519 |
| C18-C19 | 1.552 |
| C19-C20 | 1.544 |
| C20-O21 | 1.429 |
| C20-C22 | 1.527 |
| C22-C23 | 1.521 |
| C23-O24 | 1.413 |
| C23-C3 | 1.531 |
| C19-C5 | 1.564 |
| C18-C9 | 1.555 |

| angle | value (degrees) |
| --- | --- |
| C1-S2-C3 | 100.3 |
| S2-C3-C4 | 108.9 |
| S2-C3-C23 | 111.8 |
| C4-C3-C23 | 111.5 |
| C3-C4-C5 | 115.1 |
| C4-C5-C6 | 104.5 |
| C4-C5-C7 | 109.2 |
| C4-C5-C19 | 116.1 |
| C6-C5-C7 | 108.7 |
| C6-C5-C19 | 107.9 |
| C7-C5-C19 | 110.1 |
| C5-C7-C8 | 114.4 |
| C7-C8-C9 | 111.7 |
| C8-C9-N10 | 106.0 |

CS[C@H]1C[C@]2(C)CC[C@@]3(NO)CCSCOC[C@H]3[C@@H]2[C@@H](O)C[C@H]1O

| bond | length (Å) |
| --- | --- |
| C1-S2 | 1.800 |
| S2-C3 | 1.822 |
| C3-C4 | 1.533 |
| C4-C5 | 1.548 |
| C5-C6 | 1.538 |
| C5-C7 | 1.538 |
| C7-C8 | 1.520 |
| C8-C9 | 1.531 |
| C9-N10 | 1.484 |
| N10-O11 | 1.441 |
| C9-C12 | 1.542 |
| C12-C13 | 1.535 |
| C13-S14 | 1.813 |
| S14-C15 | 1.806 |
| C15-O16 | 1.403 |
| O16-C17 | 1.419 |
| C17-C18 | 1.543 |
| C18-C19 | 1.564 |
| C19-C20 | 1.550 |
| C20-O21 | 1.423 |
| C20-C22 | 1.529 |
| C22-C23 | 1.520 |
| C23-O24 | 1.415 |
| C23-C3 | 1.527 |
| C19-C5 | 1.559 |
| C18-C9 | 1.551 |

| angle | value (degrees) |
| --- | --- |
| C1-S2-C3 | 99.4 |
| S2-C3-C4 | 117.8 |
| S2-C3-C23 | 108.5 |
| C4-C3-C23 | 111.8 |
| C3-C4-C5 | 122.3 |
| C4-C5-C6 | 107.5 |
| C4-C5-C7 | 105.5 |
| C4-C5-C19 | 114.5 |
| C6-C5-C7 | 107.7 |
| C6-C5-C19 | 111.5 |
| C7-C5-C19 | 109.8 |
| C5-C7-C8 | 113.2 |
| C7-C8-C9 | 112.5 |
| C8-C9-N10 | 103.8 |

CS[C@H]1C[C@]2(C)CC[C@@]3(NO)CCSCOC[C@H]3[C@@H]2[C@@H](O)C[C@@H]1O

| bond | length (Å) |
| --- | --- |
| C1-S2 | 1.803 |
| S2-C3 | 1.819 |
| C3-C4 | 1.532 |
| C4-C5 | 1.549 |
| C5-C6 | 1.536 |
| C5-C7 | 1.535 |
| C7-C8 | 1.525 |
| C8-C9 | 1.529 |
| C9-N10 | 1.482 |
| N10-O11 | 1.435 |
| C9-C12 | 1.544 |
| C12-C13 | 1.543 |
| C13-S14 | 1.811 |
| S14-C15 | 1.809 |
| C15-O16 | 1.402 |
| O16-C17 | 1.424 |
| C17-C18 | 1.527 |
| C18-C19 | 1.555 |
| C19-C20 | 1.548 |
| C20-O21 | 1.434 |
| C20-C22 | 1.529 |
| C22-C23 | 1.524 |
| C23-O24 | 1.425 |
| C23-C3 | 1.524 |
| C19-C5 | 1.556 |
| C18-C9 | 1.542 |

| angle | value (degrees) |
| --- | --- |
| C1-S2-C3 | 102.2 |
| S2-C3-C4 | 107.1 |
| S2-C3-C23 | 113.0 |
| C4-C3-C23 | 112.4 |
| C3-C4-C5 | 118.5 |
| C4-C5-C6 | 103.7 |
| C4-C5-C7 | 109.0 |
| C4-C5-C19 | 114.9 |
| C6-C5-C7 | 109.2 |
| C6-C5-C19 | 109.6 |
| C7-C5-C19 | 110.2 |
| C5-C7-C8 | 113.5 |
| C7-C8-C9 | 112.8 |
| C8-C9-N10 | 105.0 |

O=C(Cn1cnnn1)OCN1CC[C@H]2[C@@H](CC1)S[C@H]2C(=O)O

| bond | length (Å) |
| --- | --- |
| O1=C2 | 1.201 |
| C2-C3 | 1.524 |
| C3-N4 | 1.445 |
| N4:C5 | 1.339 |
| C5:N6 | 1.312 |
| N6:N7 | 1.360 |
| N7:N8 | 1.290 |
| C2-O9 | 1.329 |
| O9-C10 | 1.487 |
| C10-N11 | 1.407 |
| N11-C12 | 1.464 |
| C12-C13 | 1.524 |
| C13-C14 | 1.521 |
| C14-C15 | 1.546 |
| C15-C16 | 1.514 |
| C16-C17 | 1.525 |
| C15-S18 | 1.839 |
| S18-C19 | 1.818 |
| C19-C20 | 1.502 |
| C20=O21 | 1.200 |
| C20-O22 | 1.353 |
| N8:N4 | 1.345 |
| C17-N11 | 1.465 |
| C19-C14 | 1.555 |

| angle | value (degrees) |
| --- | --- |
| O1-C2-C3 | 122.8 |
| O1-C2-O9 | 126.9 |
| C3-C2-O9 | 110.3 |
| C2-C3-N4 | 111.2 |
| C3-N4-C5 | 131.0 |
| C3-N4-N8 | 120.1 |
| C5-N4-N8 | 107.9 |
| N4-C5-N6 | 109.2 |
| C5-N6-N7 | 105.4 |
| N6-N7-N8 | 111.0 |
| N7-N8-N4 | 106.6 |
| C2-O9-C10 | 117.7 |
| O9-C10-N11 | 111.4 |
| C10-N11-C12 | 111.9 |